Distorted molecules: calculated positions (Å), relaxed positions (Å), forces (eV/Å, ±0.009) and work on the way back, half of force times distance (eV); atoms in the order of the SMILES, hydrogens last

COc1ccc(CNC(=O)CCCO)cc1:

33
positions, relaxed positions, forces, work
C 2.141 -4.214 0.467 2.126 -4.205 0.477 -1.688 0.051 0.051 0.013
O 1.568 -3.732 -0.766 1.607 -3.749 -0.758 0.717 -0.623 0.686 0.022
C 1.462 -2.387 -0.901 1.459 -2.406 -0.903 -0.143 -1.082 -0.078 0.011
C 0.940 -1.977 -2.113 0.938 -1.981 -2.126 -0.649 -0.923 -1.893 0.015
C 0.741 -0.637 -2.362 0.745 -0.631 -2.362 0.236 0.568 0.166 0.002
C 1.081 0.317 -1.376 1.066 0.325 -1.394 -0.578 -0.240 -1.307 0.015
C 0.793 1.783 -1.656 0.790 1.785 -1.630 -0.695 -0.206 1.456 0.020
N -0.563 2.198 -1.176 -0.533 2.184 -1.164 3.673 0.509 2.421 0.066
C -0.774 2.437 0.168 -0.763 2.454 0.143 0.118 0.097 -1.343 0.018
O 0.138 2.540 0.988 0.149 2.561 0.957 -0.441 -0.118 -0.463 0.004
C -2.234 2.567 0.518 -2.211 2.572 0.552 0.672 0.255 2.096 0.044
C -2.751 1.241 1.099 -2.746 1.236 1.089 -0.157 -0.072 -0.182 0.001
C -1.801 0.614 2.121 -1.812 0.588 2.108 -1.004 -1.284 -0.150 0.023
O -1.420 1.507 3.113 -1.397 1.487 3.115 1.089 0.926 -0.002 0.003
C 1.610 -0.151 -0.181 1.593 -0.112 -0.184 -0.190 2.610 0.523 0.052
C 1.800 -1.481 0.074 1.793 -1.467 0.071 0.199 -0.244 0.063 -0.002
H 3.128 -3.837 0.648 3.138 -3.831 0.642 0.586 0.163 -0.138 0.004
H 2.125 -5.306 0.416 2.146 -5.287 0.411 0.126 0.322 -0.157 0.005
H 1.483 -3.903 1.306 1.488 -3.902 1.308 0.406 -0.188 -0.353 0.001
H 0.687 -2.747 -2.914 0.694 -2.725 -2.871 0.414 1.061 1.354 0.042
H 0.360 -0.323 -3.337 0.346 -0.313 -3.318 0.054 -0.034 0.337 0.003
H 0.884 2.050 -2.688 0.850 2.019 -2.692 -0.101 -0.128 -0.650 0.005
H 1.497 2.393 -1.113 1.512 2.401 -1.100 0.157 0.238 0.227 0.004
H -1.317 1.977 -1.708 -1.326 1.981 -1.744 -2.441 -0.712 -1.699 0.040
H -2.838 2.907 -0.294 -2.825 2.914 -0.281 -0.302 0.182 -0.573 -0.005
H -2.262 3.313 1.340 -2.258 3.321 1.340 -0.140 -0.282 -0.595 -0.001
H -2.869 0.543 0.267 -2.898 0.533 0.266 -0.186 -0.189 0.089 0.004
H -3.730 1.416 1.560 -3.718 1.422 1.545 0.168 -0.044 -0.159 0.002
H -2.328 -0.250 2.620 -2.331 -0.230 2.605 0.511 0.844 -0.495 0.011
H -0.942 0.195 1.585 -0.944 0.164 1.593 0.088 0.017 0.131 0.000
H -0.711 2.056 2.697 -0.722 2.045 2.708 -0.705 -0.435 0.510 0.009
H 1.811 0.638 0.574 1.839 0.617 0.577 0.055 -0.872 -0.395 0.009
H 2.229 -1.788 0.996 2.206 -1.771 1.020 0.151 -0.169 0.524 0.003

Sum of the work: 0.441 eV. Energy above the relaxed shape: 0.447 eV

NC/C=C\C(=O)OCCC(=O)O:

23
positions, relaxed positions, forces, work
N -3.824 0.261 -0.122 -3.749 0.409 -0.152 -0.027 9.571 -3.678 0.762
C -3.137 -0.665 0.444 -3.049 -0.726 0.449 7.078 -5.810 4.115 0.499
C -2.109 -1.530 -0.477 -2.210 -1.532 -0.511 -17.027 -3.334 8.811 0.713
C -1.149 -1.182 -0.965 -1.005 -1.205 -0.997 21.309 5.859 -10.253 1.631
C -0.211 0.132 -0.605 -0.296 0.038 -0.646 -3.337 -6.605 -1.939 0.492
O -0.809 0.981 -0.082 -0.768 0.994 -0.072 -0.123 4.579 1.879 0.037
O 1.039 -0.092 -0.927 0.981 -0.014 -1.067 1.437 1.408 -0.313 0.035
C 1.877 1.110 -0.766 1.771 1.153 -0.792 -0.853 0.070 -1.513 0.066
C 2.449 1.140 0.545 2.276 1.136 0.632 -4.311 -0.206 5.780 0.625
C 3.323 -0.011 0.836 3.290 0.046 0.858 -4.900 4.586 7.240 0.291
O 3.876 -0.529 0.023 3.961 -0.471 0.006 5.360 -5.147 -6.158 0.131
O 3.315 -0.395 2.223 3.393 -0.272 2.163 -2.600 2.810 -2.425 0.144
H -4.216 0.065 -1.027 -4.286 0.108 -0.954 -0.102 -0.295 -0.176 -0.009
H -2.996 1.162 -0.346 -3.057 1.070 -0.480 -3.439 -3.231 0.577 0.215
H -3.739 -1.445 0.848 -3.791 -1.383 0.901 -0.716 -0.515 0.723 0.022
H -2.416 -0.264 1.315 -2.423 -0.336 1.248 -1.936 -0.731 -1.652 0.088
H -2.469 -2.459 -0.768 -2.633 -2.470 -0.857 -1.105 -1.617 -0.348 0.115
H -0.524 -1.811 -1.778 -0.488 -1.864 -1.680 -1.481 1.070 1.869 0.037
H 1.210 1.954 -0.944 1.171 2.041 -0.969 0.432 0.054 -0.099 -0.005
H 2.738 1.082 -1.413 2.597 1.101 -1.494 -0.405 -0.367 -1.162 0.072
H 2.735 2.114 0.895 2.773 2.084 0.852 0.880 0.326 -0.129 0.015
H 1.488 0.985 1.353 1.457 1.038 1.340 2.362 0.355 -1.961 -0.014
H 4.075 -0.871 2.172 4.085 -0.943 2.224 3.500 -2.828 0.814 0.140

Sum of the work: 6.102 eV. Energy above the relaxed shape: 6.045 eV